**Tautomers (computed, isolated molecules, 298.15 K, from a machine-learned potential, ±3 kJ/mol)**

{"tautomer_a": "C=C(O)c1cc(C(F)(F)F)nc([N+](=O)[O-])n1", "tautomer_b": "CC(=O)c1cc(C(F)(F)F)nc([N+](=O)[O-])n1", "delta_h_a_to_b_kj_per_mol": -30, "delta_g_a_to_b_kj_per_mol": -33, "b_at_equilibrium": ">99"}
{"tautomer_a": "COC(O)=C1CC=CC2=CC(=N)N=C21", "tautomer_b": "COC(=O)c1cccc2cc(N)[nH]c12", "delta_h_a_to_b_kj_per_mol": -170, "delta_g_a_to_b_kj_per_mol": -171, "b_at_equilibrium": ">99"}
{"tautomer_a": "COC(=O)C1C=CC=C2C=C(N)N=C21", "tautomer_b": "COC(=O)c1cccc2cc(N)[nH]c12", "delta_h_a_to_b_kj_per_mol": -157, "delta_g_a_to_b_kj_per_mol": -154, "b_at_equilibrium": ">99"}
{"tautomer_a": "COC(=O)c1cccc2c1N=C(N)C2", "tautomer_b": "COC(=O)c1cccc2cc(N)[nH]c12", "delta_h_a_to_b_kj_per_mol": -30, "delta_g_a_to_b_kj_per_mol": -29, "b_at_equilibrium": ">99"}